Calculated proton affinities (isolated molecules, 298.15 K, ±2 kJ/mol)

NC(=O)c1ccsn1

ion formed: atom, proton affinity (kJ/mol)
NC(=[OH+])c1ccsn1: O, 877
NC(=O)c1ccs[nH+]1: N, 866

CC(C)c1ncccc1[N+](=O)[O-]

CC(C)c1[nH+]cccc1[N+](=O)[O-]: N, 904